# Bond lengths and angles, computed (isolated molecules, atoms numbered as in the SMILES, hydrogens last)

## NNc1nnc2c(n1)NC[C@H]2S

bond	length (Å)
N1-N2	1.403
N2-C3	1.362
C3:N4	1.331
N4:N5	1.357
N5:C6	1.297
C6:C7	1.420
C7:N8	1.306
C7-N9	1.352
N9-C10	1.464
C10-C11	1.546
C11-S12	1.825
N8:C3	1.363
C11-C6	1.496

angle	value (degrees)
N1-N2-C3	121.7
N2-C3-N4	117.2
N2-C3-N8	114.3
N4-C3-N8	128.5
C3-N4-N5	117.7
N4-N5-C6	117.3
N5-C6-C7	122.2
N5-C6-C11	128.5
C7-C6-C11	109.2
C6-C7-N8	122.6
C6-C7-N9	109.7
N8-C7-N9	127.7
C7-N8-C3	111.5
C7-N9-C10	110.5

## C=C(C)c1cccc(/C=C/c2ccc(C)cc2)c1

bond	length (Å)
C1=C2	1.338
C2-C3	1.503
C2-C4	1.482
C4:C5	1.396
C5:C6	1.393
C6:C7	1.385
C7:C8	1.401
C8-C9	1.464
C9=C10	1.343
C10-C11	1.463
C11:C12	1.397
C12:C13	1.389
C13:C14	1.392
C14-C15	1.502
C14:C16	1.397
C16:C17	1.386
C8:C18	1.396
C18:C4	1.398
C17:C11	1.400

angle	value (degrees)
C1-C2-C3	121.1
C1-C2-C4	121.4
C3-C2-C4	117.5
C2-C4-C5	121.0
C2-C4-C18	120.8
C5-C4-C18	118.2
C4-C5-C6	120.4
C5-C6-C7	120.7
C6-C7-C8	120.2
C7-C8-C9	123.2
C7-C8-C18	118.3
C9-C8-C18	118.5
C8-C9-C10	126.2
C9-C10-C11	126.2

## CSC(F)(F)CN(c1cnccc1Cl)[C@H](Br)CCO

bond	length (Å)
C1-S2	1.804
S2-C3	1.794
C3-F4	1.363
C3-F5	1.367
C3-C6	1.524
C6-N7	1.446
N7-C8	1.418
C8:C9	1.401
C9:N10	1.328
N10:C11	1.336
C11:C12	1.385
C12:C13	1.390
C13-Cl14	1.723
N7-C15	1.411
C15-Br16	2.034
C15-C17	1.514
C17-C18	1.523
C18-O19	1.423
C13:C8	1.396

angle	value (degrees)
C1-S2-C3	98.1
S2-C3-F4	111.1
S2-C3-F5	110.5
S2-C3-C6	112.2
F4-C3-F5	104.4
F4-C3-C6	107.1
F5-C3-C6	111.1
C3-C6-N7	114.8
C6-N7-C8	119.3
C6-N7-C15	120.3
C8-N7-C15	116.5
N7-C8-C9	117.6
N7-C8-C13	125.6
C9-C8-C13	116.8